## (CdTe)9 clusters by shape (±0.017 eV), calculated

shape                        neighbours per atom  length × width × height (Å)  energy above the lowest of the shapes tried (eV)
stack of 3 rings of 6 atoms  3.3                  6.2 × 5.9 × 5.4              0.30
irregular                    3.8                  7.5 × 5.6 × 4.7              0.00

Lowest (Å):
18
Cd9Te9
Cd      0.482      0.889      0.866
Te     -1.239      0.177      2.938
Cd      0.677      0.619      4.890
Te      0.040      2.841     -1.063
Cd     -1.158      2.872      3.613
Te     -0.186      2.895      6.462
Cd      0.474      4.823      0.838
Te     -1.253      5.556      2.897
Cd      0.662      5.155      4.859
Te      3.206      0.074      0.205
Cd      3.470      0.405      2.868
Te      3.351      0.141      5.588
Cd      2.773      2.853     -0.217
Te      1.961      2.875      2.858
Cd      2.696      2.899      5.754
Te      3.194      5.641      0.165
Cd      3.456      5.352      2.833
Te      3.333      5.659      5.548


## (CsCl)2 clusters by shape (machine-learned potential, ±0.4 kcal/mol)

shape	neighbours per atom	length × width × height (Å)	energy above the lowest (kcal/mol)
flat ring	2.0	3.3 × 3.2 × 0.0	0.0
chain	1.5	9.3 × 0.0 × 0.0	23.7

Lowest (Å):
atom,x,y,z
Cs,1.507,1.011,-2.617
Cl,2.464,2.155,0.133
Cs,-0.323,3.427,0.770
Cl,-1.280,2.282,-1.980


## (NaBr)9 clusters by shape (from a machine-learned potential, ±1.7 kJ/mol)

shape,neighbours per atom,length × width × height (Å),energy above the lowest of the shapes tried (kJ/mol)
stack of 3 rings of 6 atoms,3.3,5.9 × 5.8 × 5.2,22
block of 2 × 3 × 3 atoms,3.7,5.9 × 5.9 × 3.2,0

Lowest (Å):
Na (0.30, 0.20, 0.20); Br (-0.18, -0.06, 2.92); Na (0.29, 0.19, 5.63); Br (-0.18, 2.91, -0.05); Na (-0.07, 2.91, 2.92); Br (-0.19, 2.91, 5.88); Na (0.29, 5.63, 0.20); Br (-0.18, 5.88, 2.92); Na (0.28, 5.63, 5.63); Br (3.01, 0.08, 0.09); Na (2.79, 0.08, 2.92); Br (3.00, 0.08, 5.76); Na (2.80, 2.91, 0.09); Br (2.84, 2.91, 2.92); Na (2.79, 2.91, 5.75); Br (3.01, 5.75, 0.09); Na (2.79, 5.74, 2.92); Br (3.00, 5.75, 5.75)


## AlN clusters by size (errors not measured)

units,neighbours per atom,mean bond (Å),"binding energy per unit, from single units (kJ/mol)"
2,2.5,1.85,334
5,2.2,1.80,494
6,3.0,1.84,545
8,3.0,1.83,587